Calculated conformers (isolated molecules, atoms numbered as in the SMILES, hydrogens last, machine-learned potential, ±0.1 kcal/mol)

C1CC[C@@H]2[C@@H](C1)CC[C@H]1NCC[C@H]21

| conformer | shape | energy above the lowest (kcal/mol) |
| --- | --- | --- |
| 1 | differs in other angles | 0.00 |
| 2 | differs in other angles | 4.53 |

OCCC/C=C/c1cccs1

| conformer | shape | energy above the lowest (kcal/mol) |
| --- | --- | --- |
| 1 | H12-O1-C2-C3 177°; O1-C2-C3-C4 -61°; C2-C3-C4-C5 -64°; C3-C4-C5-C6 117°; C5-C6-C7-C8 -178° | 0.00 |
| 2 | H12-O1-C2-C3 180°; O1-C2-C3-C4 61°; C2-C3-C4-C5 177°; C3-C4-C5-C6 116°; C5-C6-C7-C8 179° | 0.55 |
| 3 | H12-O1-C2-C3 -67°; O1-C2-C3-C4 -61°; C2-C3-C4-C5 178°; C3-C4-C5-C6 119°; C5-C6-C7-C8 -178° | 0.77 |
| 4 | H12-O1-C2-C3 -176°; O1-C2-C3-C4 -178°; C2-C3-C4-C5 -64°; C3-C4-C5-C6 123°; C5-C6-C7-C8 -177° | 0.80 |
| 5 | H12-O1-C2-C3 -61°; O1-C2-C3-C4 -179°; C2-C3-C4-C5 64°; C3-C4-C5-C6 -121°; C5-C6-C7-C8 179° | 1.01 |

OCCC/C=C\c1cccs1

| conformer | shape | energy above the lowest (kcal/mol) |
| --- | --- | --- |
| 1 | H12-O1-C2-C3 81°; O1-C2-C3-C4 -62°; C2-C3-C4-C5 -67°; C3-C4-C5-C6 100°; C5-C6-C7-C8 44° | 0.00 |
| 2 | H12-O1-C2-C3 178°; O1-C2-C3-C4 -66°; C2-C3-C4-C5 173°; C3-C4-C5-C6 -94°; C5-C6-C7-C8 20° | 0.50 |
| 3 | H12-O1-C2-C3 -76°; O1-C2-C3-C4 66°; C2-C3-C4-C5 -174°; C3-C4-C5-C6 96°; C5-C6-C7-C8 -26° | 1.06 |
| 4 | H12-O1-C2-C3 -63°; O1-C2-C3-C4 71°; C2-C3-C4-C5 -68°; C3-C4-C5-C6 134°; C5-C6-C7-C8 37° | 1.06 |
| 5 | H12-O1-C2-C3 179°; O1-C2-C3-C4 62°; C2-C3-C4-C5 -179°; C3-C4-C5-C6 -146°; C5-C6-C7-C8 -29° | 1.32 |

C=C/C=C(/C(N)=O)C(=O)c1ccc(OC)cc1

| conformer | shape | energy above the lowest (kcal/mol) |
| --- | --- | --- |
| 1 | C1-C2-C3-C4 -180°; C3-C4-C5-N6 -161°; C4-C5-N6-H22 173°; C3-C4-C8-O9 126°; C4-C8-C10-C11 165°; hydrogen bond N6-H···O9 2.02 Å | 0.00 |
| 2 | C1-C2-C3-C4 180°; C3-C4-C5-N6 -160°; C4-C5-N6-H22 15°; C3-C4-C8-O9 126°; C4-C8-C10-C11 -16°; hydrogen bond N6-H···O9 2.02 Å | 0.17 |

C=C/C=C(\C(N)=O)C(=O)c1ccc(OC)cc1

| conformer | shape | energy above the lowest (kcal/mol) |
| --- | --- | --- |
| 1 | C1-C2-C3-C4 -178°; C3-C4-C5-N6 146°; C4-C5-N6-H22 6°; C3-C4-C8-O9 -138°; C4-C8-C10-C11 27°; hydrogen bond N6-H···O9 1.94 Å | 0.00 |
| 2 | C1-C2-C3-C4 178°; C3-C4-C5-N6 -146°; C4-C5-N6-H22 -6°; C3-C4-C8-O9 139°; C4-C8-C10-C11 156°; hydrogen bond N6-H···O9 1.93 Å | 0.11 |
| 3 | C1-C2-C3-C4 178°; C3-C4-C5-N6 -132°; C4-C5-N6-H22 1°; C3-C4-C8-O9 39°; C4-C8-C10-C11 -165° | 3.79 |
| 4 | C1-C2-C3-C4 -179°; C3-C4-C5-N6 135°; C4-C5-N6-H22 -178°; C3-C4-C8-O9 -42°; C4-C8-C10-C11 167° | 4.01 |

CC(C)(C)COc1cccc(Cl)c1

| conformer | shape | energy above the lowest (kcal/mol) |
| --- | --- | --- |
| 1 | C1-C2-C5-O6 61°; C2-C5-O6-C7 -180°; C5-O6-C7-C8 180° | 0.00 |
| 2 | C1-C2-C5-O6 61°; C2-C5-O6-C7 180°; C5-O6-C7-C8 0° | 0.17 |
| 3 | C1-C2-C5-O6 62°; C2-C5-O6-C7 -104°; C5-O6-C7-C8 -177° | 2.38 |